**Calculated vibrations (gas phase, harmonic)**

COC(=O)CCCCCC(C)(C)C, C11H22O2:

Vibrational wavenumbers, cm⁻¹: 18, 25, 38, 82, 96, 99, 142, 154, 168, 220, 230, 235, 260, 275, 280, 330, 336, 351, 383, 411, 440, 481, 544, 591, 660, 740, 761, 784, 866, 886, 929, 938, 950, 952, 959, 1003, 1026, 1034, 1054, 1079, 1088, 1108, 1118, 1158, 1186, 1213, 1215, 1238, 1250, 1270, 1288, 1297, 1314, 1341, 1352, 1353, 1399, 1400, 1402, 1408, 1416, 1429, 1468, 1480, 1481, 1487, 1487, 1493, 1493, 1496, 1496, 1509, 1512, 1514, 1514, 1525, 1794, 3000, 3012, 3020, 3023, 3026, 3029, 3038, 3039, 3050, 3058, 3065, 3077, 3090, 3095, 3096, 3099, 3100, 3102, 3108, 3111, 3146, 3179
Zero-point energy: 199.2 kcal/mol
Entropy at 298.15 K (vibrations below 60 cm^-1 counted as 60): 535.7 J/(mol K)
Rotational constants (GHz): 1.887, 0.229, 0.221

C/C(=C/Cl)CN, C4H8ClN:

Vibrational wavenumbers, cm⁻¹: 47, 174, 222, 237, 256, 271, 368, 473, 587, 773, 816, 854, 884, 963, 1057, 1066, 1072, 1179, 1220, 1326, 1340, 1413, 1429, 1483, 1500, 1518, 1657, 1695, 3034, 3036, 3077, 3105, 3133, 3214, 3501, 3589
Zero-point energy: 73.7 kcal/mol
Entropy at 298.15 K (vibrations below 60 cm^-1 counted as 60): 356.4 J/(mol K)
Rotational constants (GHz): 4.149, 1.826, 1.367